Heats of reaction, calculated (gas phase, 298.15 K, ±0.6 kcal/mol)

reaction                                        type                             heat of reaction (kcal/mol)  ΔG (kcal/mol)  log10 K
FC(F)(F)CCCS + C (methane) -> CCC(F)(F)F + CCS  exchange of groups with methane  2.2                          0.1            -0.0